Conformers, calculated (isolated molecules, atoms numbered as in the SMILES, hydrogens last, ±0.1 kcal/mol)

PC[C@H]1CO1

{"conformer": "1", "shape": "H6-P1-C2-C3 -48°; P1-C2-C3-C4 93°", "relative_energy_kcal_per_mol": 0.00}
{"conformer": "2", "shape": "H6-P1-C2-C3 -51°; P1-C2-C3-C4 -142°", "relative_energy_kcal_per_mol": 0.31}
{"conformer": "3", "shape": "H6-P1-C2-C3 -78°; P1-C2-C3-C4 94°", "relative_energy_kcal_per_mol": 1.06}
{"conformer": "4", "shape": "H6-P1-C2-C3 169°; P1-C2-C3-C4 -144°", "relative_energy_kcal_per_mol": 1.08}
{"conformer": "5", "shape": "H6-P1-C2-C3 73°; P1-C2-C3-C4 88°", "relative_energy_kcal_per_mol": 1.22}

CSC[SiH2][Si](C)(C)C

{"conformer": "1", "shape": "C1-S2-C3-Si4 -179°; S2-C3-Si4-Si5 54°; C3-Si4-Si5-C6 -78°", "relative_energy_kcal_per_mol": 0.00}
{"conformer": "2", "shape": "C1-S2-C3-Si4 -61°; S2-C3-Si4-Si5 -47°; C3-Si4-Si5-C6 -160°", "relative_energy_kcal_per_mol": 0.28}
{"conformer": "3", "shape": "C1-S2-C3-Si4 -180°; S2-C3-Si4-Si5 180°; C3-Si4-Si5-C6 180°", "relative_energy_kcal_per_mol": 1.09}
{"conformer": "4", "shape": "C1-S2-C3-Si4 -76°; S2-C3-Si4-Si5 173°; C3-Si4-Si5-C6 178°", "relative_energy_kcal_per_mol": 1.73}

CC#CC[C@H](Cl)c1ccc(Cl)cc1

{"conformer": "1", "shape": "C3-C4-C5-Cl6 -176°; C4-C5-C7-C8 -116°", "relative_energy_kcal_per_mol": 0.00}
{"conformer": "2", "shape": "C3-C4-C5-Cl6 -62°; C4-C5-C7-C8 66°", "relative_energy_kcal_per_mol": 0.89}
{"conformer": "3", "shape": "C3-C4-C5-Cl6 66°; C4-C5-C7-C8 -95°", "relative_energy_kcal_per_mol": 0.97}
{"conformer": "4", "shape": "C3-C4-C5-Cl6 66°; C4-C5-C7-C8 -96°", "relative_energy_kcal_per_mol": 0.98}
{"conformer": "5", "shape": "C3-C4-C5-Cl6 65°; C4-C5-C7-C8 -95°", "relative_energy_kcal_per_mol": 1.01}

CC(C)c1c[nH]c(N(C)C)n1

{"conformer": "1", "shape": "C1-C2-C4-C5 -121°; N6-C7-N8-C9 -28°", "relative_energy_kcal_per_mol": 0.00}
{"conformer": "2", "shape": "C1-C2-C4-C5 117°; N6-C7-N8-C9 -41°", "relative_energy_kcal_per_mol": 0.13}

C=CC[C@H]1C(=O)NC(=O)[C@H]1N(C)C

{"conformer": "1", "shape": "C1-C2-C3-C4 -113°; C2-C3-C4-C5 173°; C8-C10-N11-C12 46°", "relative_energy_kcal_per_mol": 0.00}
{"conformer": "2", "shape": "C1-C2-C3-C4 -4°; C2-C3-C4-C5 164°; C8-C10-N11-C12 -82°", "relative_energy_kcal_per_mol": 0.74}
{"conformer": "3", "shape": "C1-C2-C3-C4 119°; C2-C3-C4-C5 73°; C8-C10-N11-C12 -79°", "relative_energy_kcal_per_mol": 0.92}
{"conformer": "4", "shape": "C1-C2-C3-C4 110°; C2-C3-C4-C5 -59°; C8-C10-N11-C12 -174°", "relative_energy_kcal_per_mol": 1.34}
{"conformer": "5", "shape": "C1-C2-C3-C4 -114°; C2-C3-C4-C5 89°; C8-C10-N11-C12 49°", "relative_energy_kcal_per_mol": 2.11}

N#CCCC(C#N)C#N

{"conformer": "1", "shape": "C2-C3-C4-C5 60°; C3-C4-C5-C6 -177°", "relative_energy_kcal_per_mol": 0.00}
{"conformer": "2", "shape": "C2-C3-C4-C5 180°; C3-C4-C5-C6 61°", "relative_energy_kcal_per_mol": 0.67}
{"conformer": "3", "shape": "C2-C3-C4-C5 -178°; C3-C4-C5-C6 -59°", "relative_energy_kcal_per_mol": 1.44}
{"conformer": "4", "shape": "C2-C3-C4-C5 73°; C3-C4-C5-C6 55°", "relative_energy_kcal_per_mol": 3.15}
{"conformer": "5", "shape": "C2-C3-C4-C5 -75°; C3-C4-C5-C6 69°", "relative_energy_kcal_per_mol": 4.11}